# Calculated enthalpies of isomers (gas phase, 298.15 K)

## C11H14O2 (±1 kJ/mol)

isomer: relative enthalpy (kJ/mol)
- C#CC/C=C\O[C@@H](C=C)CC(C)=O: 0.0
- C#CC/C=C/O[C@@H](C=C)CC(C)=O: 3.0

## C10H12BN5O6S (±4 kJ/mol)

- CCOc1cn[nH]c1C(=O)O[C@@H](Sc1ncc(O)nn1)B(O)O: 0.0
- NS(=O)(=O)/C(=N/O[C@@](O)(B(O)O)c1ccn[nH]1)c1ccccn1: 75.4

## C7H11NO2 (±0.8 kJ/mol)

- CC(=O)/C=C(/C)NC(C)=O: 0.0
- CC(=O)/C=C(\C)NC(C)=O: 31.1

## C6H5NO4 (±0.9 kJ/mol)

- N#C[C@@H]1C[C@@H](C(=O)O)OC1=O: 0.0
- N#C[C@@H]1C[C@H](C(=O)O)OC1=O: 5.4

## C9H14O3 (±2 kJ/mol)

- C=CCC[C@@H](C)OC(=O)CC=O: 0.0
- C#CCC(=O)O[C@@H](C)CCCO: 101.2
- CC#CC[C@@H](C)OC(=O)COC: 128.9
- C#CCCC(=O)O[C@@H](C)COC: 135.9

## C15H14O (±1.1 kJ/mol)

- C=CC/C=C/c1cccc(-c2ccco2)c1: 0.0
- C=CC/C=C\c1cccc(-c2ccco2)c1: 2.5

## C15H15F (±1.1 kJ/mol)

- C#C[C@@H](C=C)C[C@H](C=C)c1ccc(F)cc1: 0.0
- C#C[C@@H](C=C)C[C@@H](C=C)c1ccc(F)cc1: 1.4

## C5H9NOSi (±0.8 kJ/mol)

- C=CCC(=O)/N=C\[SiH3]: 0.0
- C=CCC(=O)/N=C/[SiH3]: 2.2